## Proton affinities, computed (gas phase, 298.15 K, ±2 kJ/mol)

### CN(C)c1ccnc(-c2ccccc2)c1

ion formed,atom,proton affinity (kJ/mol)
CN(C)c1cc[nH+]c(-c2ccccc2)c1,N,1020
C[NH+](C)c1ccnc(-c2ccccc2)c1,N,913

### CCc1cccc(C(C)=O)c1C

ion formed,atom,proton affinity (kJ/mol)
CCc1cccc(C(C)=[OH+])c1C,O,874